Isomers (calculated, isolated molecules, 298.15 K)

C11H18O3S (±1 kJ/mol)

isomer: enthalpy above the lowest of these (kJ/mol)
C[C@@]12C[C@@H]1CCC[C@@H]2C(=O)CS(C)(=O)=O: 0.0
C[C@@]12C[C@@H]1CCC[C@H]2C(=O)CS(C)(=O)=O: 12.2
C[C@@]12C[C@H]1CCC[C@H]2C(=O)CS(C)(=O)=O: 125.1

C11H19FO (±2 kJ/mol)

C=C[C@@H]1CC[C@H](CCO)C[C@@H](F)C1: 0.0
C=C[C@@H](OC/C=C/CF)C(C)(C)C: 83.2